Geometry (computed, gas phase, Å, at the energy minimum)

28
C11H15ClS
Cl 3.177 -1.626 3.835
H 0.733 0.985 -2.364
C -1.805 0.177 -2.914
C 0.027 0.753 1.642
C 0.835 -1.360 2.517
C -0.129 -0.616 1.841
C -0.871 -0.358 -1.838
C 2.144 0.650 2.812
S -0.387 2.185 -0.700
H 3.033 1.131 3.195
H -1.303 2.427 1.434
C -0.202 -1.652 -2.286
H -2.594 -0.542 -3.134
H 0.423 -1.474 -3.163
H -1.251 0.358 -3.838
C 0.205 0.658 -1.465
C -1.002 1.537 0.882
H 0.431 -2.064 -1.500
C 1.176 1.374 2.133
H 0.713 -2.422 2.668
H -1.462 -0.575 -0.943
H 1.320 2.434 1.967
H -1.894 0.934 0.715
C 1.965 -0.717 2.997
H 0.942 0.208 -0.798
H -1.013 -1.114 1.466
H -0.945 -2.403 -2.553
H -2.267 1.113 -2.607
SMILES: CC(C)CSCc1ccc(Cl)cc1

19
C4H11BO2S
O -1.359 -2.931 0.375
H -0.812 1.214 0.883
H -1.480 3.317 -0.284
H 0.505 2.366 0.900
H 1.571 1.238 -1.028
C -0.842 2.584 -0.774
C 0.815 0.724 -0.433
B -0.122 -2.390 0.212
H -0.145 3.124 -1.416
H -1.472 1.965 -1.414
H -1.577 -3.540 -0.334
H 0.248 0.085 -1.114
C 0.425 -1.399 1.317
H -0.364 -0.814 1.786
S 1.749 -0.321 0.711
H 0.884 -1.985 2.117
C -0.096 1.735 0.246
H 1.454 -2.246 -0.871
O 0.617 -2.726 -0.879
SMILES: CCCSCB(O)O

24
C7H16S
H 1.059 1.927 1.689
H 2.278 -1.630 1.897
H 2.244 -0.191 -0.226
H -2.107 -1.183 -3.155
H -1.481 -0.852 -0.767
H 0.894 -1.595 2.988
C -1.582 -0.282 -2.841
H -1.381 1.457 0.173
S 0.669 1.310 -1.063
C -1.131 1.268 -0.870
H 2.452 0.922 2.082
H 0.771 -1.048 -0.647
C 1.362 0.971 2.112
H -2.884 0.105 -1.170
H -1.939 0.547 -3.453
C -1.814 -0.001 -1.365
C 1.193 -1.526 1.942
C 0.762 -0.194 1.339
C 1.156 -0.164 -0.136
H 0.752 -2.368 1.408
H 1.054 0.939 3.157
H -0.328 -0.131 1.402
H -0.521 -0.410 -3.050
H -1.476 2.128 -1.445
SMILES: CCCSCC(C)C

18
C5H9F3S
F -2.241 0.479 -0.314
H 0.821 -1.374 -2.397
S 0.446 1.569 0.993
H -0.775 -0.403 1.685
H 2.491 -0.929 -2.054
H -0.001 0.772 -1.232
H 1.676 1.202 -0.930
H 1.867 -2.488 -1.519
F -2.626 2.185 0.943
H -1.076 1.014 2.688
C -2.270 0.903 0.957
F -3.250 0.223 1.572
C 1.615 -1.437 -1.652
H 1.969 -0.889 0.409
H 0.314 -1.350 0.051
C 1.177 -0.806 -0.337
C 0.820 0.659 -0.527
C -0.957 0.669 1.663
SMILES: CCCSCC(F)(F)F

23
C7H14OS
H 1.419 2.235 -2.880
C -2.882 -0.497 0.952
H 1.832 1.804 0.849
H -3.353 -1.381 1.382
H 0.102 2.383 -1.722
H 1.266 -2.705 0.892
H 0.231 1.177 0.499
H 1.666 3.127 -1.381
C 1.294 0.995 0.350
H 2.705 0.830 -1.248
C -0.671 -1.789 1.046
H 0.814 -1.759 -0.519
H 1.134 0.123 -1.599
H -2.666 0.185 1.776
C 0.773 -1.789 0.568
C 1.630 0.972 -1.131
S 1.806 -0.479 1.266
H -3.552 -0.015 0.247
C 1.180 2.254 -1.818
H -0.728 -1.558 2.111
O -1.310 -0.460 -0.835
C -1.589 -0.864 0.274
H -1.104 -2.789 0.924
SMILES: CCCSCCC(C)=O

20
C5H13NS
C -1.432 1.713 -1.493
H 2.019 -1.424 3.022
N -2.301 0.667 -0.962
H -1.782 2.673 -1.109
H 2.506 -0.959 0.611
H -2.065 -0.209 -1.414
H -0.533 -0.913 0.307
H 0.558 -2.108 -0.390
C -0.002 1.505 -1.029
S 0.698 -0.081 -1.567
H 1.329 -2.693 2.014
H -3.264 0.863 -1.199
C 1.510 -0.779 1.015
C 1.275 -1.631 2.255
H 0.639 2.289 -1.429
H -1.444 1.771 -2.587
H 0.052 1.544 0.059
H 1.469 0.279 1.281
C 0.480 -1.070 -0.065
H 0.290 -1.437 2.681
SMILES: CCCSCCN